Bond dissociation enthalpies (computed, gas phase, 298.15 K, machine-learned potential, ±0.02 eV)

CN(C=CCl)CCO

{"bond": "C-N", "radicals_formed": "[CH3] (methyl radical) + OCC[N]C=CCl", "bond_dissociation_enthalpy_ev": 2.848}
{"bond": "C-N", "radicals_formed": "C[N]C=CCl + [CH2]CO", "bond_dissociation_enthalpy_ev": 2.950}
{"bond": "C-C", "radicals_formed": "[CH2]N(C)C=CCl + [CH2]O", "bond_dissociation_enthalpy_ev": 3.406}
{"bond": "C-H", "radicals_formed": "[CH2]N(C=CCl)CCO + [H] (hydrogen atom)", "bond_dissociation_enthalpy_ev": 3.958}
{"bond": "C-H", "radicals_formed": "CN([CH]CO)C=CCl + [H] (hydrogen atom)", "bond_dissociation_enthalpy_ev": 4.004}
{"bond": "C-H", "radicals_formed": "CN(C=CCl)C[CH]O + [H] (hydrogen atom)", "bond_dissociation_enthalpy_ev": 4.056}
{"bond": "C-N", "radicals_formed": "C[N]CCO + [CH]=CCl", "bond_dissociation_enthalpy_ev": 4.078}
{"bond": "C-Cl", "radicals_formed": "[CH]=CN(C)CCO + [Cl] (chlorine atom)", "bond_dissociation_enthalpy_ev": 4.107}
{"bond": "C-O", "radicals_formed": "[CH2]CN(C)C=CCl + [OH] (hydroxyl radical)", "bond_dissociation_enthalpy_ev": 4.132}
{"bond": "C-H", "radicals_formed": "CN([C]=CCl)CCO + [H] (hydrogen atom)", "bond_dissociation_enthalpy_ev": 4.437}
{"bond": "O-H", "radicals_formed": "CN(C=CCl)CC[O] + [H] (hydrogen atom)", "bond_dissociation_enthalpy_ev": 4.554}
{"bond": "C-H", "radicals_formed": "CN(C=[C]Cl)CCO + [H] (hydrogen atom)", "bond_dissociation_enthalpy_ev": 4.765}

CN(C)c1ccnc(F)c1

{"bond": "C-N", "radicals_formed": "[CH3] (methyl radical) + C[N]c1ccnc(F)c1", "bond_dissociation_enthalpy_ev": 3.288}
{"bond": "C-H", "radicals_formed": "[CH2]N(C)c1ccnc(F)c1 + [H] (hydrogen atom)", "bond_dissociation_enthalpy_ev": 3.955}
{"bond": "C-N", "radicals_formed": "C[N]C + Fc1c[c]ccn1", "bond_dissociation_enthalpy_ev": 4.274}
{"bond": "C-H", "radicals_formed": "CN(C)c1c[c]nc(F)c1 + [H] (hydrogen atom)", "bond_dissociation_enthalpy_ev": 4.704}
{"bond": "C-H", "radicals_formed": "CN(C)c1[c]cnc(F)c1 + [H] (hydrogen atom)", "bond_dissociation_enthalpy_ev": 4.916}
{"bond": "C-H", "radicals_formed": "CN(C)c1[c]c(F)ncc1 + [H] (hydrogen atom)", "bond_dissociation_enthalpy_ev": 4.948}
{"bond": "C-F", "radicals_formed": "CN(C)c1c[c]ncc1 + [F] (fluorine atom)", "bond_dissociation_enthalpy_ev": 5.505}

CC(C)(C)C1CC(C=O)CCC1=O

{"bond": "C-C", "radicals_formed": "C[C](C)C (tert-butyl radical) + O=CC1C[CH]C(=O)CC1", "bond_dissociation_enthalpy_ev": 3.295}
{"bond": "C-C", "radicals_formed": "CC(C)(C)C1C[CH]CCC1=O + [CH]=O (formyl radical)", "bond_dissociation_enthalpy_ev": 3.583}
{"bond": "C-C", "radicals_formed": "[CH3] (methyl radical) + C[C](C)C1CC(C=O)CCC1=O", "bond_dissociation_enthalpy_ev": 3.684}
{"bond": "C-H", "radicals_formed": "CC(C)(C)C1C[C](C=O)CCC1=O + [H] (hydrogen atom)", "bond_dissociation_enthalpy_ev": 3.791}
{"bond": "C-H", "radicals_formed": "CC(C)(C)[C]1CC(C=O)CCC1=O + [H] (hydrogen atom)", "bond_dissociation_enthalpy_ev": 3.861}
{"bond": "C-H", "radicals_formed": "CC(C)(C)C1CC([C]=O)CCC1=O + [H] (hydrogen atom)", "bond_dissociation_enthalpy_ev": 3.873}
{"bond": "C-H", "radicals_formed": "CC(C)(C)C1CC(C=O)C[CH]C1=O + [H] (hydrogen atom)", "bond_dissociation_enthalpy_ev": 3.995}
{"bond": "C-H", "radicals_formed": "CC(C)(C)C1[CH]C(C=O)CCC1=O + [H] (hydrogen atom)", "bond_dissociation_enthalpy_ev": 4.253}
{"bond": "C-H", "radicals_formed": "CC(C)(C)C1CC(C=O)[CH]CC1=O + [H] (hydrogen atom)", "bond_dissociation_enthalpy_ev": 4.290}
{"bond": "C-H", "radicals_formed": "[CH2]C(C)(C)C1CC(C=O)CCC1=O + [H] (hydrogen atom)", "bond_dissociation_enthalpy_ev": 4.404}

CS(=O)(=O)CNC(=O)OCC=O

{"bond": "C-S", "radicals_formed": "C[S](=O)=O + [CH2]NC(=O)OCC=O", "bond_dissociation_enthalpy_ev": 2.942}
{"bond": "C-S", "radicals_formed": "[CH3] (methyl radical) + O=CCOC(=O)NC[S](=O)=O", "bond_dissociation_enthalpy_ev": 3.202}
{"bond": "C-C", "radicals_formed": "[CH2]OC(=O)NCS(C)(=O)=O + [CH]=O (formyl radical)", "bond_dissociation_enthalpy_ev": 3.593}
{"bond": "C-O", "radicals_formed": "CS(=O)(=O)CNC([O])=O + [CH2]C=O", "bond_dissociation_enthalpy_ev": 3.625}
{"bond": "C-H", "radicals_formed": "CS(=O)(=O)CNC(=O)OC[C]=O + [H] (hydrogen atom)", "bond_dissociation_enthalpy_ev": 3.919}
{"bond": "C-H", "radicals_formed": "CS(=O)(=O)CNC(=O)O[CH]C=O + [H] (hydrogen atom)", "bond_dissociation_enthalpy_ev": 4.055}
{"bond": "C-H", "radicals_formed": "CS(=O)(=O)[CH]NC(=O)OCC=O + [H] (hydrogen atom)", "bond_dissociation_enthalpy_ev": 4.133}
{"bond": "C-N", "radicals_formed": "[CH2]S(C)(=O)=O + [NH]C(=O)OCC=O", "bond_dissociation_enthalpy_ev": 4.391}
{"bond": "C-O", "radicals_formed": "CS(=O)(=O)CN[C]=O + [O]CC=O", "bond_dissociation_enthalpy_ev": 4.445}
{"bond": "C-H", "radicals_formed": "[CH2]S(=O)(=O)CNC(=O)OCC=O + [H] (hydrogen atom)", "bond_dissociation_enthalpy_ev": 4.554}
{"bond": "C-N", "radicals_formed": "CS(=O)(=O)C[NH] + O=[C]OCC=O", "bond_dissociation_enthalpy_ev": 4.606}
{"bond": "N-H", "radicals_formed": "CS(=O)(=O)C[N]C(=O)OCC=O + [H] (hydrogen atom)", "bond_dissociation_enthalpy_ev": 4.896}